**Electron affinities of radicals (computed, isolated molecules, 298.15 K, machine-learned potential, ±2 kJ/mol)**

{"radical": "C=Cc1ncccc1C[NH]", "anion": "C=Cc1ncccc1C[NH-]", "electron_affinity_kj_per_mol": 126.9}
{"radical": "C=Cc1ncccc1C[O]", "anion": "C=Cc1ncccc1C[O-]", "electron_affinity_kj_per_mol": 233.7}